Reaction enthalpies from bond strengths, computed (isolated molecules, 298.15 K, bond dissociation enthalpies in kJ/mol, from a machine-learned potential, ±2 kJ/mol)

NC(=O)C(N)C(=O)OCF + O → NC(=O)C(N)C(=O)OCO + F: ΔH -14.5 kJ/mol
  broken: C-F in NC(=O)C(N)C(=O)OCF 482.9, O-H in O 496.4
  formed: C-O in NC(=O)C(N)C(=O)OCO 423.5, F-H in F 570.3

OB(O)C1CN1C(F)(F)F + N → NB(O)O + FC(F)(F)N1CC1: ΔH -64.3 kJ/mol
  broken: B-C in OB(O)C1CN1C(F)(F)F 474.0, N-H in N 448.6
  formed: B-N in NB(O)O 538.6, C-H in FC(F)(F)N1CC1 448.3